Acidities, computed (gas phase, 298.15 K, from a machine-learned potential, ±0.5 kcal/mol)

C1=CC(c2ccco2)C=CN1

ion formed	atom	deprotonation enthalpy (kcal/mol)
C1=CC(c2ccco2)C=C[N-]1	N	358.7

C1=CNC=CC1

ion formed	atom	deprotonation enthalpy (kcal/mol)
C1=C[N-]C=CC1	N	365.8

C=C(C)C1C=CNC=C1

ion formed	atom	deprotonation enthalpy (kcal/mol)
C=C(C)C1C=C[N-]C=C1	N	359.9